Electron affinities of radicals, calculated (gas phase, 298.15 K, ±0.5 kcal/mol)

| radical | anion | electron affinity (kcal/mol) |
| --- | --- | --- |
| C[CH]C(=O)OC(C)C | C[CH-]C(=O)OC(C)C | 34.3 |
| CC(C)OC(=O)[CH]S | CC(C)OC(=O)[CH-]S | 38.6 |
| CC(C)OC(=O)[CH]Cl | CC(C)OC(=O)[CH-]Cl | 44.1 |
| CC(C)OC(=O)C[S] | CC(C)OC(=O)C[S-] | 55.0 |